## Calculated geometry (gas phase, Å, at the energy minimum)

30
C13H15NO
C -0.103 1.182 -1.106
C -2.344 1.741 -0.435
C 1.888 -0.557 1.452
C 2.171 -2.793 0.527
H 1.411 -2.411 2.485
C -3.623 3.410 -1.511
H -4.618 3.832 -1.415
H 2.009 -3.860 0.676
H 1.972 -0.260 -0.687
H -1.073 -0.722 1.504
H -3.120 0.624 1.214
H 2.797 0.041 1.418
H 1.221 -0.087 2.172
H -1.289 2.695 -2.055
H 0.082 -2.440 0.238
C -2.266 0.770 0.567
C -0.007 0.212 -0.119
H -3.507 2.974 -2.505
N 4.418 -2.458 -0.785
C 2.201 -2.010 1.850
H 0.738 1.353 -1.766
H -2.879 4.197 -1.372
H 0.980 -2.356 -1.280
C 1.017 -2.115 -0.220
C 3.430 -2.624 -0.207
C 1.240 -0.615 0.040
H 3.144 -2.118 2.381
C -1.258 1.950 -1.275
O -3.519 2.423 -0.505
C -1.114 0.022 0.718
SMILES: COc1ccc([C@H]2CC[C@H](C#N)C2)cc1

30
C13H15NO
H -2.024 -0.706 0.802
H -0.144 0.802 1.151
C 0.572 0.203 0.600
C -1.194 -0.250 -1.148
N -2.603 2.304 1.771
H 4.371 0.780 2.021
C 0.200 -0.400 -0.598
H 5.489 -0.584 2.233
H -4.341 -0.163 0.145
C 1.160 -1.159 -1.272
H 3.183 -1.900 -1.292
H -1.227 -0.765 -2.110
H -3.917 -0.326 -1.564
C -2.994 1.385 -0.654
C -2.795 1.916 0.698
C 2.442 -1.313 -0.769
C -2.287 -0.856 -0.246
H 3.845 -0.677 2.900
H -1.774 1.419 -2.439
H -2.405 -1.926 -0.407
H 2.102 0.544 2.054
H -3.665 2.062 -1.181
O 4.074 -0.909 0.850
C -3.536 -0.051 -0.579
C -1.637 1.224 -1.377
C 1.855 0.060 1.122
H 0.898 -1.637 -2.207
C 2.796 -0.703 0.433
H -0.899 1.931 -1.007
C 4.453 -0.307 2.072
SMILES: COc1ccc([C@H]2CC[C@@H](C#N)C2)cc1